**Proton affinities of COC(=O)C1CC(C)C(=O)O1 (calculated, isolated molecules, 298.15 K, ±2 kJ/mol)**

ion formed	atom	proton affinity (kJ/mol)
COC(=O)C1CC(C)C(=[OH+])O1	O	851.0
COC(=[OH+])C1CC(C)C(=O)O1	O	829.3
COC(=O)C1CC(C)C(=O)[OH+]1	O	796.0
C[OH+]C(=O)C1CC(C)C(=O)O1	O	751.2